Computed conformers (gas phase, atoms numbered as in the SMILES, hydrogens last, machine-learned potential, ±0.1 kcal/mol)

**CC(=O)/C=C(\C(C)=O)C1CC1**

| conformer | shape | ΔE (kcal/mol) |
| --- | --- | --- |
| 1 | C1-C2-C4-C5 177°; C4-C5-C6-C7 86°; C4-C5-C9-C10 -88° | 0.00 |
| 2 | C1-C2-C4-C5 80°; C4-C5-C6-C7 -178°; C4-C5-C9-C10 98° | 2.30 |
| 3 | C1-C2-C4-C5 -43°; C4-C5-C6-C7 147°; C4-C5-C9-C10 34° | 3.06 |

**CC(=O)/C=C(\C1CC1)N(C)C**

| conformer | shape | ΔE (kcal/mol) |
| --- | --- | --- |
| 1 | C1-C2-C4-C5 -175°; C4-C5-C6-C7 145°; C4-C5-N9-C10 137° | 0.00 |
| 2 | C1-C2-C4-C5 -1°; C4-C5-C6-C7 148°; C4-C5-N9-C10 130° | 2.41 |